Bonds broken and formed (computed, gas phase, 298.15 K, bond dissociation enthalpies in kcal/mol, from a machine-learned potential, ±0.5 kcal/mol)

N#CCc1cc(C=O)[nH]n1 + hydrogen ([H][H]) → acetonitrile (CC#N) + O=Cc1ccn[nH]1; broken C-C in N#CCc1cc(C=O)[nH]n1 101.5, H-H in hydrogen ([H][H]) 104.1; formed C-H in acetonitrile (CC#N) 96.3, C-H in O=Cc1ccn[nH]1 118.2; ΔH 205.6 - 214.5 = -8.9 kcal/mol